# Computed vibrations (isolated molecules, harmonic)

## NC(=O)Cn1ccnc1, C5H7N3O

Frequencies (harmonic, cm-1): 43, 62, 90, 267, 306, 326, 399, 501, 547, 639, 658, 673, 743, 779, 832, 867, 879, 914, 979, 1050, 1094, 1099, 1137, 1211, 1265, 1316, 1357, 1386, 1400, 1426, 1469, 1541, 1543, 1625, 1776, 3088, 3142, 3250, 3259, 3279, 3602, 3739
Zero-point energy: 79.4 kcal/mol
Entropy at 298.15 K (vibrations below 60 cm^-1 counted as 60): 379.9 J/(mol K)
Rotational constants (GHz): 4.494, 1.004, 0.985

## NC(=O)Cn1ncnn1, C3H5N5O

Frequencies (harmonic, cm-1): 44, 57, 142, 302, 342, 384, 398, 506, 572, 668, 696, 719, 824, 880, 900, 974, 1023, 1044, 1113, 1160, 1178, 1234, 1317, 1347, 1364, 1392, 1424, 1465, 1492, 1634, 1782, 3097, 3179, 3296, 3581, 3721
Zero-point energy: 64.7 kcal/mol
Entropy at 298.15 K (vibrations below 60 cm^-1 counted as 60): 370.4 J/(mol K)
Rotational constants (GHz): 4.657, 1.073, 0.952

## NC(=O)N(C(=O)[C@H]1CC[C@@H](O)CC1)[C@@H]1C[C@@H]1C(=O)O, C12H18N2O5

Frequencies (harmonic, cm-1): 25, 41, 47, 63, 76, 81, 102, 133, 178, 204, 220, 231, 256, 256, 270, 293, 346, 364, 383, 392, 402, 428, 446, 491, 497, 498, 589, 603, 635, 672, 677, 697, 755, 773, 788, 791, 792, 821, 842, 852, 856, 928, 934, 951, 958, 996, 998, 1052, 1058, 1080, 1087, 1093, 1096, 1115, 1138, 1139, 1141, 1157, 1175, 1194, 1210, 1240, 1258, 1274, 1309, 1313, 1323, 1333, 1356, 1371, 1378, 1384, 1397, 1399, 1411, 1428, 1439, 1457, 1478, 1491, 1492, 1496, 1507, 1586, 1728, 1779, 1804, 3004, 3021, 3036, 3046, 3049, 3062, 3092, 3094, 3106, 3118, 3151, 3164, 3222, 3250, 3537, 3727, 3773, 3839
Zero-point energy: 193.1 kcal/mol
Entropy at 298.15 K (vibrations below 60 cm^-1 counted as 60): 576.8 J/(mol K)
Rotational constants (GHz): 0.785, 0.216, 0.195

## NC(=O)N(C(=O)[C@H]1CC[C@H](O)CC1)[C@@H]1C[C@H]1C(=O)O, C12H18N2O5

Frequencies (harmonic, cm-1): 30, 40, 45, 55, 70, 81, 94, 133, 160, 179, 219, 227, 238, 270, 275, 290, 344, 358, 372, 419, 436, 442, 459, 469, 476, 485, 564, 583, 618, 634, 665, 692, 736, 771, 785, 800, 805, 814, 833, 894, 915, 928, 944, 953, 984, 990, 1031, 1050, 1061, 1072, 1088, 1103, 1115, 1119, 1128, 1144, 1148, 1152, 1179, 1216, 1225, 1242, 1260, 1284, 1291, 1302, 1311, 1326, 1344, 1351, 1362, 1370, 1384, 1394, 1407, 1423, 1447, 1454, 1489, 1494, 1501, 1504, 1510, 1596, 1728, 1790, 1806, 2978, 3024, 3030, 3039, 3050, 3071, 3083, 3094, 3098, 3111, 3148, 3175, 3226, 3249, 3526, 3713, 3772, 3838
Zero-point energy: 193.0 kcal/mol
Entropy at 298.15 K (vibrations below 60 cm^-1 counted as 60): 582.4 J/(mol K)
Rotational constants (GHz): 0.585, 0.213, 0.173

## NC(=O)N(C(=O)N(/C=N\O)c1ncon1)c1nnc[nH]1, C7H7N9O4

Frequencies (harmonic, cm-1): 27, 34, 55, 65, 68, 83, 112, 139, 162, 187, 233, 240, 272, 291, 363, 373, 379, 390, 429, 442, 452, 469, 545, 597, 615, 637, 663, 683, 700, 718, 743, 750, 771, 779, 842, 863, 881, 913, 936, 952, 954, 976, 980, 1029, 1069, 1086, 1107, 1121, 1153, 1174, 1240, 1253, 1305, 1315, 1356, 1374, 1385, 1409, 1425, 1473, 1546, 1549, 1590, 1616, 1636, 1707, 1770, 1802, 3241, 3280, 3284, 3432, 3610, 3703, 3840
Zero-point energy: 115.3 kcal/mol
Entropy at 298.15 K (vibrations below 60 cm^-1 counted as 60): 555.9 J/(mol K)
Rotational constants (GHz): 0.715, 0.241, 0.224

## NC(=O)N(C(=O)N[C@@H]1CC[C@@H]1O)[C@H]1CC[C@@](C(=O)O)(C(F)F)CC1, C14H21F2N3O5

Frequencies (harmonic, cm-1): 15, 24, 32, 38, 50, 55, 65, 72, 84, 113, 139, 150, 172, 194, 209, 232, 263, 265, 272, 283, 296, 324, 343, 355, 380, 395, 410, 416, 441, 456, 462, 480, 506, 522, 557, 590, 596, 611, 642, 674, 697, 700, 726, 757, 773, 784, 786, 790, 798, 853, 879, 898, 907, 943, 946, 968, 984, 984, 1001, 1032, 1040, 1066, 1073, 1104, 1107, 1128, 1136, 1142, 1148, 1169, 1186, 1189, 1196, 1213, 1218, 1225, 1237, 1258, 1264, 1274, 1283, 1299, 1314, 1322, 1346, 1354, 1365, 1370, 1373, 1384, 1388, 1399, 1403, 1409, 1425, 1433, 1450, 1476, 1488, 1502, 1503, 1515, 1532, 1557, 1580, 1713, 1766, 1826, 3035, 3059, 3062, 3062, 3066, 3074, 3080, 3089, 3091, 3110, 3126, 3128, 3130, 3135, 3136, 3150, 3522, 3672, 3732, 3768, 3841
Zero-point energy: 231.0 kcal/mol
Entropy at 298.15 K (vibrations below 60 cm^-1 counted as 60): 677.0 J/(mol K)
Rotational constants (GHz): 0.305, 0.189, 0.130